**Computed conformers (isolated molecules, atoms numbered as in the SMILES, hydrogens last, machine-learned potential, ±0.4 kJ/mol)**

O=CCc1nncc2onnc12:

| conformer | shape | relative energy (kJ/mol) |
| --- | --- | --- |
| 1 | O1-C2-C3-C4 4°; C2-C3-C4-N5 110° | 0.0 |
| 2 | O1-C2-C3-C4 -135°; C2-C3-C4-N5 -69° | 4.0 |
| 3 | O1-C2-C3-C4 139°; C2-C3-C4-N5 -109° | 7.2 |

O=CN(B(O)O)[C@H](/C=N/c1onc2c1NCCCC2)c1nnon1:

| conformer | shape | relative energy (kJ/mol) |
| --- | --- | --- |
| 1 | O1-C2-N3-B4 177°; C2-N3-B4-O5 -5°; N3-B4-O5-H26 178°; N3-B4-O6-H27 -7°; C2-N3-C7-C8 -120°; hydrogen bond O6-H···N9 1.90 Å | 0.0 |
| 2 | O1-C2-N3-B4 -177°; C2-N3-B4-O5 -173°; N3-B4-O5-H26 16°; N3-B4-O6-H27 -177°; C2-N3-C7-C8 -115°; hydrogen bond O5-H···N24 1.95 Å | 14.2 |
| 3 | O1-C2-N3-B4 178°; C2-N3-B4-O5 -11°; N3-B4-O5-H26 176°; N3-B4-O6-H27 -19°; C2-N3-C7-C8 -111°; hydrogen bond O6-H···N9 1.81 Å | 17.0 |
| 4 | O1-C2-N3-B4 -177°; C2-N3-B4-O5 -5°; N3-B4-O5-H26 179°; N3-B4-O6-H27 180°; C2-N3-C7-C8 48° | 22.8 |
| 5 | O1-C2-N3-B4 -180°; C2-N3-B4-O5 179°; N3-B4-O5-H26 -179°; N3-B4-O6-H27 180°; C2-N3-C7-C8 40°; hydrogen bond N15-H···O1 2.14 Å | 28.4 |

O=CN(B(O)O)[C@H](S[C@H]1CCN[C@H](O)C1)c1nnon1:

| conformer | shape | relative energy (kJ/mol) |
| --- | --- | --- |
| 1 | O1-C2-N3-B4 -2°; C2-N3-B4-O5 -176°; N3-B4-O5-H22 180°; N3-B4-O6-H23 -2°; C2-N3-C7-S8 -109°; S8 on C9 equatorial; O14 on C13 axial; hydrogen bond O6-H···O1 1.83 Å | 0.0 |
| 2 | O1-C2-N3-B4 -174°; C2-N3-B4-O5 17°; N3-B4-O5-H22 -173°; N3-B4-O6-H23 19°; C2-N3-C7-S8 -113°; S8 on C9 equatorial; O14 on C13 axial; hydrogen bond O6-H···N17 1.92 Å | 10.7 |
| 3 | O1-C2-N3-B4 180°; C2-N3-B4-O5 0°; N3-B4-O5-H22 -179°; N3-B4-O6-H23 180°; C2-N3-C7-S8 -122°; S8 on C9 equatorial; O14 on C13 axial | 12.3 |
| 4 | O1-C2-N3-B4 179°; C2-N3-B4-O5 -178°; N3-B4-O5-H22 -179°; N3-B4-O6-H23 -179°; C2-N3-C7-S8 -116°; S8 on C9 equatorial; O14 on C13 axial | 15.5 |
| 5 | O1-C2-N3-B4 -173°; C2-N3-B4-O5 164°; N3-B4-O5-H22 -15°; N3-B4-O6-H23 176°; C2-N3-C7-S8 -112° | 24.7 |

O=CN(B(O)O)[C@H](S[C@@H]1CCN[C@H](O)C1)c1nnon1:

| conformer | shape | relative energy (kJ/mol) |
| --- | --- | --- |
| 1 | O1-C2-N3-B4 -173°; C2-N3-B4-O5 -171°; N3-B4-O5-H22 15°; N3-B4-O6-H23 -176°; C2-N3-C7-S8 -119°; S8 on C9 equatorial; O14 on C13 equatorial; hydrogen bond O5-H···N17 1.95 Å | 0.0 |
| 2 | O1-C2-N3-B4 -176°; C2-N3-B4-O5 176°; N3-B4-O5-H22 178°; N3-B4-O6-H23 -180°; C2-N3-C7-S8 -111°; S8 on C9 equatorial; O14 on C13 equatorial | 0.2 |
| 3 | O1-C2-N3-B4 -179°; C2-N3-B4-O5 -12°; N3-B4-O5-H22 177°; N3-B4-O6-H23 -14°; C2-N3-C7-S8 -121° | 7.4 |
| 4 | O1-C2-N3-B4 -175°; C2-N3-B4-O5 5°; N3-B4-O5-H22 -176°; N3-B4-O6-H23 -176°; C2-N3-C7-S8 -106°; S8 on C9 equatorial; O14 on C13 equatorial | 11.0 |

O=CN(C(=O)c1[nH]cc2ccncc12)c1cnc([C@H](O)F)cn1:

| conformer | shape | relative energy (kJ/mol) |
| --- | --- | --- |
| 1 | O1-C2-N3-C4 6°; C2-N3-C4-O5 165°; N3-C4-C6-N7 4°; C2-N3-C15-C16 131°; N17-C18-C19-O20 24°; hydrogen bond N7-H···O1 1.71 Å; hydrogen bond O20-H···N17 2.10 Å | 0.0 |
| 2 | O1-C2-N3-C4 172°; C2-N3-C4-O5 -25°; N3-C4-C6-N7 167°; C2-N3-C15-C16 -45°; N17-C18-C19-O20 -151° | 4.9 |
| 3 | O1-C2-N3-C4 174°; C2-N3-C4-O5 -139°; N3-C4-C6-N7 -165°; C2-N3-C15-C16 44°; N17-C18-C19-O20 20°; hydrogen bond O20-H···N17 2.08 Å | 5.1 |
| 4 | O1-C2-N3-C4 173°; C2-N3-C4-O5 -27°; N3-C4-C6-N7 -13°; C2-N3-C15-C16 -47°; N17-C18-C19-O20 23°; hydrogen bond O20-H···N17 2.10 Å | 8.0 |
| 5 | O1-C2-N3-C4 -1°; C2-N3-C4-O5 -129°; N3-C4-C6-N7 -170°; C2-N3-C15-C16 -158°; N17-C18-C19-O20 24°; hydrogen bond O20-H···N17 2.10 Å | 8.1 |

O=CN(C(=O)c1cccnc1)[C@]12CCCN[C@H]1CCNC2:

| conformer | shape | relative energy (kJ/mol) |
| --- | --- | --- |
| 1 | O1-C2-N3-C4 -168°; C2-N3-C4-O5 131°; N3-C4-C6-C7 155°; C2-N3-C12-C13 170°; N3 on C12 axial; C21 on C12 equatorial; C18 on C17 axial; N3 on C12 equatorial; C13 on C12 axial; N16 on C17 equatorial | 0.0 |
| 2 | O1-C2-N3-C4 164°; C2-N3-C4-O5 -128°; N3-C4-C6-C7 36°; C2-N3-C12-C13 -51°; N3 on C12 axial; C21 on C12 equatorial; C18 on C17 axial; N3 on C12 equatorial; C13 on C12 axial; N16 on C17 equatorial | 0.0 |
| 3 | O1-C2-N3-C4 1°; C2-N3-C4-O5 -129°; N3-C4-C6-C7 -154°; C2-N3-C12-C13 -40°; N3 on C12 axial; C21 on C12 equatorial; C18 on C17 axial; N3 on C12 equatorial; C13 on C12 axial; N16 on C17 equatorial | 7.2 |
| 4 | O1-C2-N3-C4 4°; C2-N3-C4-O5 -138°; N3-C4-C6-C7 29°; C2-N3-C12-C13 97°; N3 on C12 axial; C21 on C12 equatorial; C18 on C17 axial; N3 on C12 equatorial; C13 on C12 axial; N16 on C17 equatorial | 14.7 |